**Enthalpies of isomers, computed (isolated molecules, 298.15 K)**

**C3H7NS (±1 kJ/mol)**

| isomer | ΔH relative to the lowest isomer listed (kJ/mol) |
| --- | --- |
| CSCC=N | 36 |
| NCCC=S | 60 |
| CSC(C)=N | 0 |
| NC/C=C\S | 56 |
| N/C=C\CS | 34 |
| C/C(S)=C/N | 17 |
| CC(=S)CN | 43 |
| C[C@H]1N[C@@H]1S | 87 |

**C16H17N5O (±4 kJ/mol)**

| isomer | ΔH relative to the lowest isomer listed (kJ/mol) |
| --- | --- |
| NCCNc1ccccc1NC(=O)n1cc2ccccc2n1 | 14 |
| C=Cc1cnc(OCC)nc1CCc1cc(C#N)nnc1C | 179 |
| CN(C)c1c(C(=O)n2ccnn2)ccc2c1CCC[C@H]2C#N | 162 |
| C=Cc1cccc(/C=N/O)c1/N=N/c1[nH]cc2c1NCCC2 | 334 |
| Cc1ncncc1NC(=O)c1ccc2nn(C(C)C)cc2c1 | 0 |
| Cc1nnnn1/C=N/OCCCc1ccc2ccccc2c1 | 268 |

**C8H9NO6 (±1 kJ/mol)**

| isomer | ΔH relative to the lowest isomer listed (kJ/mol) |
| --- | --- |
| CC(=O)O[C@H]1C(=O)NC(=O)[C@H]1OC(C)=O | 12 |
| CC(=O)O[C@H]1C(=O)NC(=O)[C@@H]1OC(C)=O | 0 |

**C7H13O2P (±0.8 kJ/mol)**

| isomer | ΔH relative to the lowest isomer listed (kJ/mol) |
| --- | --- |
| CC(=O)C/C=C/P(C)(C)=O | 7 |
| CC(=O)C/C=C\P(C)(C)=O | 0 |

**C7H15NS (±0.8 kJ/mol)**

| isomer | ΔH relative to the lowest isomer listed (kJ/mol) |
| --- | --- |
| CS[C@]1(C(C)C)N[C@H]1C | 1 |
| CS[C@]1(C(C)C)N[C@@H]1C | 0 |

**C6H7F6NO2 (±1 kJ/mol)**

| isomer | ΔH relative to the lowest isomer listed (kJ/mol) |
| --- | --- |
| CO/C(COC(F)(F)F)=N\CC(F)(F)F | 12 |
| CO/C(COC(F)(F)F)=N/CC(F)(F)F | 0 |